## Isomers of C10H9FO2, calculated (isolated molecules, 298.15 K, from a machine-learned potential, ±1 kJ/mol)

isomer: enthalpy above the lowest of these (kJ/mol)
O=C(O)C/C=C/c1cccc(F)c1: 0
O=C(O)C/C=C\c1cccc(F)c1: 7